Computed positions (Å), displacements from the relaxed shape (Å), forces (eV/Å, ±0.009) and work on the way back, half of force times distance (eV), distorted molecules. Atoms in the order of the SMILES, hydrogens last

COC(=O)/C=C/C(=O)CCC(C)=O

atom x y z dx dy dz Fx Fy Fz work
C1 4.22 -2.96 2.03 0.03 0.01 -0.03 -1.24 -1.73 0.04 0.03
O2 3.42 -1.90 1.66 -0.01 -0.07 0.01 -0.54 3.59 -1.46 0.13
C3 2.29 -2.15 0.76 -0.07 -0.03 -0.15 7.49 18.33 6.70 1.04
O4 2.07 -3.16 0.65 0.03 0.08 0.06 -6.21 -20.19 -4.63 1.04
C5 1.62 -0.85 0.53 -0.01 0.03 0.00 2.55 -2.16 0.46 0.05
C6 0.58 -0.98 -0.19 0.06 -0.03 0.01 -6.38 1.23 -2.66 0.22
C7 -0.30 0.28 -0.53 -0.07 0.00 0.06 4.24 1.89 -0.03 0.15
O8 0.18 1.42 -0.35 0.00 0.03 -0.03 -1.03 -2.20 0.22 0.04
C9 -1.50 0.11 -1.32 0.01 0.05 0.04 -0.66 -2.67 -0.97 0.09
C10 -2.24 1.35 -1.55 -0.01 -0.02 0.06 1.54 0.32 -5.76 0.18
C11 -2.68 1.96 -0.40 0.06 -0.02 -0.08 -3.46 2.44 6.97 0.41
C12 -2.98 3.46 -0.34 -0.02 -0.01 -0.01 0.54 -2.14 -0.78 -0.01
O13 -2.94 1.33 0.65 0.01 0.03 -0.01 0.79 0.20 -1.59 -0.01
H14 4.59 -3.54 1.16 0.03 -0.04 -0.02 -0.02 0.28 0.54 0.01
H15 3.56 -3.60 2.65 -0.02 0.05 0.00 0.90 -0.23 -0.19 0.01
H16 5.02 -2.55 2.63 0.00 0.03 -0.01 0.40 0.02 0.10 0.00
H17 2.03 0.04 0.85 0.01 -0.03 -0.01 0.64 1.41 0.64 0.02
H18 0.09 -1.92 -0.53 -0.05 0.00 -0.02 0.99 0.53 0.39 0.03
H19 -1.28 -0.43 -2.29 -0.02 0.02 0.00 0.04 0.59 0.98 -0.01
H20 -2.07 -0.61 -0.75 0.06 0.01 0.03 -0.67 -0.28 0.05 0.02
H21 -1.54 2.06 -2.14 0.04 -0.02 -0.02 -1.15 -0.79 0.83 0.02
H22 -3.15 1.23 -2.20 -0.05 0.02 0.05 0.88 -0.11 0.48 0.01
H23 -3.49 3.75 -1.20 0.02 -0.02 0.02 -0.90 0.54 -1.51 0.03
H24 -2.03 3.87 -0.42 -0.05 -0.09 -0.05 1.65 1.26 0.09 0.10
H25 -3.51 3.80 0.51 -0.02 0.02 -0.05 -0.38 -0.12 1.09 0.02

Sum of the work: 3.63 eV. Energy above the relaxed shape: 3.38 eV

CS(=O)(=O)/C=C/C=C\C=C\C(=O)O

atom x y z dx dy dz Fx Fy Fz work
C1 2.17 -3.39 1.59 0.01 0.00 0.00 -0.03 0.06 0.09 0.00
S2 2.68 -1.89 0.88 -0.03 -0.04 -0.02 0.38 2.72 2.05 0.08
O3 2.44 -0.81 1.86 0.00 0.01 0.00 0.15 -1.77 -1.44 0.01
O4 4.02 -2.07 0.41 -0.01 -0.02 0.02 0.02 -0.19 -0.30 0.00
C5 1.64 -1.61 -0.47 0.00 0.02 0.00 0.11 -0.57 0.25 0.01
C6 0.73 -0.63 -0.43 -0.01 0.01 0.04 -0.35 -0.37 -1.85 0.04
C7 -0.12 -0.36 -1.60 0.01 0.01 0.00 1.75 -1.90 0.49 0.00
C8 -1.04 0.57 -1.65 0.03 -0.02 0.00 -2.62 2.44 -0.48 0.06
C9 -1.39 1.53 -0.60 -0.01 0.00 0.00 1.40 -0.85 0.39 0.01
C10 -2.34 2.45 -0.72 0.01 0.00 0.00 -0.64 0.34 -0.23 0.00
C11 -2.66 3.37 0.38 -0.03 -0.01 -0.01 2.15 0.26 3.66 0.05
O12 -2.06 3.39 1.49 0.00 -0.01 0.03 -1.29 -0.32 -2.61 0.04
O13 -3.61 4.26 0.13 0.02 0.03 0.05 -0.32 -1.61 -3.44 0.11
H14 1.17 -3.30 1.95 0.03 -0.02 0.02 -0.57 0.00 0.09 0.01
H15 2.28 -4.15 0.84 0.02 0.02 0.00 -0.06 -0.59 -0.42 0.01
H16 2.84 -3.59 2.40 0.01 0.00 -0.03 0.33 -0.01 0.29 0.00
H17 1.79 -2.31 -1.28 -0.02 -0.02 0.03 -0.09 0.09 -0.33 0.00
H18 0.67 -0.04 0.43 0.00 -0.02 0.01 -0.06 0.62 0.91 0.00
H19 0.01 -1.01 -2.47 0.01 0.00 0.00 0.07 0.23 0.33 0.00
H20 -1.65 0.69 -2.57 0.00 0.00 -0.01 0.51 -0.22 0.54 0.00
H21 -0.79 1.49 0.33 0.03 -0.01 0.00 -0.64 0.16 -0.49 0.01
H22 -2.94 2.56 -1.61 0.01 0.02 0.00 -0.01 -0.08 -0.08 0.00
H23 -3.77 4.79 0.85 -0.02 -0.01 0.00 -0.20 1.57 2.59 0.01

Sum of the work: 0.45 eV. Energy above the relaxed shape: 0.45 eV

CP(C)C/C(O)=C/S(C)(=O)=O

atom x y z dx dy dz Fx Fy Fz work
C1 0.40 2.47 -1.66 0.00 0.00 0.00 0.51 0.37 -0.67 0.00
P2 1.54 2.28 -0.24 0.00 0.00 0.00 -0.42 0.44 -0.87 0.00
C3 2.46 0.80 -0.80 0.00 0.00 0.00 -0.15 -0.13 0.16 0.00
C4 0.23 1.64 0.82 -0.20 0.11 -0.24 7.05 -2.22 5.32 1.47
C5 -0.49 0.46 0.59 0.00 0.00 0.00 -2.09 -0.75 -1.64 0.00
O6 -1.64 0.93 0.12 0.00 0.00 0.00 -1.57 -0.96 -0.57 0.00
C7 -0.13 -0.85 0.61 0.00 0.00 0.00 0.34 0.30 0.26 0.00
S8 -1.12 -2.12 -0.02 0.00 0.00 0.00 -0.20 0.03 0.04 0.00
C9 -1.66 -3.03 1.39 0.00 0.00 0.00 0.03 -0.02 -0.01 0.00
O10 -0.32 -3.00 -0.81 0.00 0.00 0.00 0.03 0.05 0.02 0.00
O11 -2.30 -1.50 -0.61 0.00 0.00 0.00 0.08 -0.07 0.01 0.00
H12 -0.09 1.54 -1.94 0.00 0.00 0.00 0.04 -0.03 0.03 0.00
H13 -0.37 3.21 -1.42 0.00 0.00 0.00 0.04 -0.01 0.04 0.00
H14 0.97 2.84 -2.50 0.00 0.00 0.00 -0.15 0.02 -0.19 0.00
H15 1.81 -0.02 -1.12 0.00 0.00 0.00 0.03 0.02 -0.01 0.00
H16 3.09 1.09 -1.64 0.00 0.00 0.00 -0.03 0.08 0.00 0.00
H17 3.12 0.44 0.00 0.00 0.00 0.00 -0.01 -0.01 0.02 0.00
H18 1.09 1.16 1.84 0.00 0.00 0.00 -1.80 1.27 -2.46 0.00
H19 -0.17 2.35 1.47 0.00 0.00 0.00 -1.52 1.50 0.50 0.00
H20 -2.15 0.18 -0.25 0.00 0.00 0.00 -0.20 0.08 0.02 0.00
H21 0.83 -1.15 0.98 0.00 0.00 0.00 0.03 0.02 -0.01 0.00
H22 -2.28 -3.83 1.01 0.00 0.00 0.00 0.00 0.00 0.00 0.00
H23 -0.79 -3.43 1.90 0.00 0.00 0.00 -0.01 0.01 0.00 0.00
H24 -2.23 -2.37 2.04 0.00 0.00 0.00 0.00 0.00 0.00 0.00

Sum of the work: 1.47 eV. Energy above the relaxed shape: 1.84 eV